Conformers (calculated, isolated molecules, atoms numbered as in the SMILES, hydrogens last, ±0.1 kcal/mol)

**OCC/C=C/C=C\B(O)O**

conformer: shape | ΔE (kcal/mol)
1: H11-O1-C2-C3 178°; O1-C2-C3-C4 -63°; C2-C3-C4-C5 -122°; C4-C5-C6-C7 180°; C6-C7-B8-O9 2° | 0.00
2: H11-O1-C2-C3 68°; O1-C2-C3-C4 62°; C2-C3-C4-C5 124°; C4-C5-C6-C7 180°; C6-C7-B8-O9 -180° | 0.31
3: H11-O1-C2-C3 -50°; O1-C2-C3-C4 -57°; C2-C3-C4-C5 124°; C4-C5-C6-C7 180°; C6-C7-B8-O9 -179° | 0.56

**OCC/C=C/C=C/CF**

1: H10-O1-C2-C3 -51°; O1-C2-C3-C4 64°; C2-C3-C4-C5 -108°; C4-C5-C6-C7 179°; C6-C7-C8-F9 120° | 0.00
2: H10-O1-C2-C3 177°; O1-C2-C3-C4 -63°; C2-C3-C4-C5 -119°; C4-C5-C6-C7 -179°; C6-C7-C8-F9 122° | 1.02
3: H10-O1-C2-C3 178°; O1-C2-C3-C4 177°; C2-C3-C4-C5 116°; C4-C5-C6-C7 -179°; C6-C7-C8-F9 121° | 1.23
4: H10-O1-C2-C3 -51°; O1-C2-C3-C4 66°; C2-C3-C4-C5 15°; C4-C5-C6-C7 -179°; C6-C7-C8-F9 121° | 1.36
5: H10-O1-C2-C3 -67°; O1-C2-C3-C4 -62°; C2-C3-C4-C5 -125°; C4-C5-C6-C7 180°; C6-C7-C8-F9 0° | 1.74

**OCC/C=C/C=C\CF**

1: H10-O1-C2-C3 -53°; O1-C2-C3-C4 64°; C2-C3-C4-C5 -106°; C4-C5-C6-C7 179°; C6-C7-C8-F9 128° | 0.00
2: H10-O1-C2-C3 48°; O1-C2-C3-C4 -64°; C2-C3-C4-C5 108°; C4-C5-C6-C7 -178°; C6-C7-C8-F9 -5° | 0.88
3: H10-O1-C2-C3 -177°; O1-C2-C3-C4 63°; C2-C3-C4-C5 122°; C4-C5-C6-C7 178°; C6-C7-C8-F9 130° | 1.02
4: H10-O1-C2-C3 -177°; O1-C2-C3-C4 -176°; C2-C3-C4-C5 -115°; C4-C5-C6-C7 178°; C6-C7-C8-F9 129° | 1.21
5: H10-O1-C2-C3 70°; O1-C2-C3-C4 61°; C2-C3-C4-C5 124°; C4-C5-C6-C7 -177°; C6-C7-C8-F9 -130° | 1.40

**OCC/C=C\C=C\CF**

1: H10-O1-C2-C3 53°; O1-C2-C3-C4 -64°; C2-C3-C4-C5 102°; C4-C5-C6-C7 178°; C6-C7-C8-F9 -1° | 0.00
2: H10-O1-C2-C3 68°; O1-C2-C3-C4 -59°; C2-C3-C4-C5 -95°; C4-C5-C6-C7 -179°; C6-C7-C8-F9 1° | 1.25
3: H10-O1-C2-C3 66°; O1-C2-C3-C4 173°; C2-C3-C4-C5 111°; C4-C5-C6-C7 179°; C6-C7-C8-F9 -122° | 1.48
4: H10-O1-C2-C3 -62°; O1-C2-C3-C4 178°; C2-C3-C4-C5 110°; C4-C5-C6-C7 178°; C6-C7-C8-F9 0° | 1.58
5: H10-O1-C2-C3 67°; O1-C2-C3-C4 61°; C2-C3-C4-C5 126°; C4-C5-C6-C7 -179°; C6-C7-C8-F9 0° | 1.63